## Bond dissociation enthalpy by substituent, calculated (gas phase, 298.15 K, ±0.02 eV)

{"substituent": "isopropenyl", "molecule": "C=C(C)Cc1cccc(Cl)c1", "product": "C=C(C)Cc1[c]ccc(Cl)c1 + [H]", "bond_dissociation_enthalpy_ev": 4.915}
{"substituent": "H", "molecule": "Cc1cccc(Cl)c1", "product": "Cc1[c]ccc(Cl)c1 + [H]", "bond_dissociation_enthalpy_ev": 4.911}
{"substituent": "fluoromethyl", "molecule": "FCCc1cccc(Cl)c1", "product": "FCCc1[c]ccc(Cl)c1 + [H]", "bond_dissociation_enthalpy_ev": 4.919}
{"substituent": "allyl", "molecule": "C=CCCc1cccc(Cl)c1", "product": "C=CCCc1[c]ccc(Cl)c1 + [H]", "bond_dissociation_enthalpy_ev": 4.909}
{"substituent": "cyanomethyl", "molecule": "N#CCCc1cccc(Cl)c1", "product": "N#CCCc1[c]ccc(Cl)c1 + [H]", "bond_dissociation_enthalpy_ev": 4.921}
{"substituent": "chloromethyl", "molecule": "ClCCc1cccc(Cl)c1", "product": "ClCCc1[c]ccc(Cl)c1 + [H]", "bond_dissociation_enthalpy_ev": 4.920}
{"substituent": "aminomethyl", "molecule": "NCCc1cccc(Cl)c1", "product": "NCCc1[c]ccc(Cl)c1 + [H]", "bond_dissociation_enthalpy_ev": 4.911}
{"substituent": "2-oxopropyl", "molecule": "CC(=O)CCc1cccc(Cl)c1", "product": "CC(=O)CCc1[c]ccc(Cl)c1 + [H]", "bond_dissociation_enthalpy_ev": 4.906}
{"substituent": "4-chlorophenyl", "molecule": "Clc1ccc(Cc2cccc(Cl)c2)cc1", "product": "Clc1ccc(Cc2[c]ccc(Cl)c2)cc1 + [H]", "bond_dissociation_enthalpy_ev": 4.916}